Proton affinities, computed (gas phase, 298.15 K, machine-learned potential, ±1.9 kJ/mol)

**CCC#CCSC**

| ion formed | atom | proton affinity (kJ/mol) |
| --- | --- | --- |
| CCC#CC[SH+]C | S | 846 |

**COC(CCN)OC**

| ion formed | atom | proton affinity (kJ/mol) |
| --- | --- | --- |
| COC(CC[NH3+])OC | N | 969 |

**CC(C)c1nccnn1**

| ion formed | atom | proton affinity (kJ/mol) |
| --- | --- | --- |
| CC(C)c1nccn[nH+]1 | N | 908 |
| CC(C)c1ncc[nH+]n1 | N | 886 |
| CC(C)c1nncc[nH+]1 | N | 862 |

**OB(O)c1cscn1**

| ion formed | atom | proton affinity (kJ/mol) |
| --- | --- | --- |
| OB(O)c1csc[nH+]1 | N | 921 |

**Cc1cc(C(F)F)no1**

| ion formed | atom | proton affinity (kJ/mol) |
| --- | --- | --- |
| Cc1cc(C(F)F)[nH+]o1 | N | 841 |

**OCC=CF**

| ion formed | atom | proton affinity (kJ/mol) |
| --- | --- | --- |
| [OH2+]CC=CF | O | 771 |